## Geometry and vibrations of COC(=O)c1ccnc2c(O[C@@H]3CC[C@H]3N)cccc12, C15H16N2O3 (calculated, isolated molecules, Å, at the energy minimum)

36
C15H16N2O3
H 2.3816 -4.9920 -1.9942
H 4.5268 -2.8310 -2.9567
C -0.9624 -0.6943 -1.3961
H 1.9369 -4.0774 -3.4556
C 0.1554 -0.5047 -0.6198
H 2.1721 1.5592 2.7290
C -1.0451 2.0600 1.8233
H -2.5899 5.5494 3.9253
H 3.1365 -2.8883 -0.9145
C 0.7424 -3.4473 -1.7262
C 2.0182 -4.0402 -2.3707
C 0.1207 0.4298 0.4665
C -3.0222 4.7038 3.4035
H 1.1794 -1.5856 -2.8135
C 1.4149 -2.0674 -1.8608
C -2.2499 2.8345 2.2460
H -0.9504 -1.3962 -2.2149
O -3.3962 2.5210 2.0411
H 0.1808 2.9124 3.3485
C 2.7683 -2.7656 -1.9388
H 0.6543 -3.7212 -0.6763
H -3.6377 5.0371 2.5724
C 0.1255 2.2164 2.5262
C -2.1416 0.0299 -1.1216
O -1.9084 3.9427 2.9230
H -3.6279 4.1025 4.0763
C -2.2194 0.9209 -0.0862
N 1.2622 0.5851 1.1840
O 1.3301 -1.1433 -0.7977
N 3.7330 -2.2094 -2.8666
H -3.1342 1.4491 0.1197
C -1.0831 1.1388 0.7358
H -0.2074 -3.6102 -2.2279
C 1.2502 1.4502 2.1710
H -3.0070 -0.1341 -1.7482
H 4.0934 -1.3347 -2.5053

Frequencies (harmonic, cm-1): 23, 36, 47, 70, 79, 124, 141, 153, 166, 171, 183, 209, 212, 258, 267, 304, 352, 364, 395, 429, 470, 474, 502, 539, 558, 573, 605, 624, 662, 665, 760, 770, 788, 802, 815, 831, 834, 861, 881, 885, 892, 908, 933, 947, 984, 991, 996, 1022, 1077, 1093, 1102, 1120, 1142, 1161, 1173, 1186, 1207, 1212, 1224, 1228, 1236, 1249, 1253, 1266, 1278, 1293, 1307, 1331, 1339, 1381, 1382, 1424, 1433, 1447, 1479, 1485, 1496, 1504, 1508, 1510, 1553, 1611, 1632, 1653, 1656, 1780, 3011, 3045, 3066, 3076, 3078, 3134, 3146, 3149, 3166, 3181, 3190, 3225, 3225, 3252, 3493, 3577
Zero-point energy: 183.0 kcal/mol
Entropy at 298.15 K (vibrations below 60 cm^-1 counted as 60): 568.3 J/(mol K)
Rotational constants (GHz): 1.010, 0.151, 0.136